# Bond lengths and angles, calculated (isolated molecules, atoms numbered as in the SMILES, hydrogens last)

## [SiH3]c1cc(Cc2ccccc2)on1

bond	length (Å)
Si1-C2	1.867
C2:C3	1.428
C3:C4	1.356
C4-C5	1.492
C5-C6	1.505
C6:C7	1.394
C7:C8	1.390
C8:C9	1.391
C9:C10	1.391
C10:C11	1.391
C4:O12	1.344
O12:N13	1.399
N13:C2	1.313
C11:C6	1.393

angle	value (degrees)
Si1-C2-C3	130.4
Si1-C2-N13	118.7
C3-C2-N13	110.9
C2-C3-C4	104.2
C3-C4-C5	133.6
C3-C4-O12	110.0
C5-C4-O12	116.4
C4-C5-C6	111.7
C5-C6-C7	120.4
C5-C6-C11	120.6
C7-C6-C11	119.0
C6-C7-C8	120.6
C7-C8-C9	120.1
C8-C9-C10	119.7

## C#CC[C@@H](N)CC(N)=O

bond	length (Å)
C1#C2	1.206
C2-C3	1.460
C3-C4	1.538
C4-N5	1.463
C4-C6	1.525
C6-C7	1.522
C7-N8	1.352
C7=O9	1.218

angle	value (degrees)
C1-C2-C3	177.1
C2-C3-C4	111.8
C3-C4-N5	113.3
C3-C4-C6	109.5
N5-C4-C6	110.2
C4-C6-C7	116.5
C6-C7-N8	115.7
C6-C7-O9	120.9
N8-C7-O9	123.4

## O=C1NC(=O)[C@@H](CF)[C@@H]1[SiH3]

bond	length (Å)
O1=C2	1.205
C2-N3	1.387
N3-C4	1.379
C4=O5	1.203
C4-C6	1.526
C6-C7	1.511
C7-F8	1.387
C6-C9	1.537
C9-Si10	1.884
C9-C2	1.513

angle	value (degrees)
O1-C2-N3	124.7
O1-C2-C9	127.6
N3-C2-C9	107.7
C2-N3-C4	114.7
N3-C4-O5	126.0
N3-C4-C6	107.3
O5-C4-C6	126.7
C4-C6-C7	110.7
C4-C6-C9	105.0
C7-C6-C9	114.8
C6-C7-F8	109.2
C6-C9-Si10	114.7
C6-C9-C2	105.1
Si10-C9-C2	111.3

## O=C1NC(=O)[C@H](CF)[C@@H]1[SiH3]

bond	length (Å)
O1=C2	1.204
C2-N3	1.390
N3-C4	1.379
C4=O5	1.205
C4-C6	1.523
C6-C7	1.511
C7-F8	1.386
C6-C9	1.540
C9-Si10	1.900
C9-C2	1.512

angle	value (degrees)
O1-C2-N3	124.6
O1-C2-C9	128.1
N3-C2-C9	107.3
C2-N3-C4	114.4
N3-C4-O5	125.9
N3-C4-C6	107.0
O5-C4-C6	127.1
C4-C6-C7	110.9
C4-C6-C9	104.3
C7-C6-C9	118.5
C6-C7-F8	108.9
C6-C9-Si10	117.2
C6-C9-C2	104.3
Si10-C9-C2	107.3